# Conformers (calculated, gas phase, atoms numbered as in the SMILES, hydrogens last, ±0.1 kcal/mol)

## N#C[C@H]1CC[C@H](S)C1=O

conformer	shape	ΔE (kcal/mol)
1	C5-C6-S7-H16 -165°	0.00
2	C5-C6-S7-H16 -162°	0.41
3	C5-C6-S7-H16 57°	2.03
4	C5-C6-S7-H16 52°	2.18
5	C5-C6-S7-H16 -56°	2.34

## N#C[C@H]1CC[C@@H](S)C1=O

conformer	shape	ΔE (kcal/mol)
1	C5-C6-S7-H16 165°	0.00
2	C5-C6-S7-H16 162°	1.22
3	C5-C6-S7-H16 64°	1.96
4	C5-C6-S7-H16 62°	2.06
5	C5-C6-S7-H16 -52°	2.34

## N#C[C@H]1CC[C@H](c2ccc(C(F)(F)F)cc2)C1=O

conformer	shape	ΔE (kcal/mol)
1	C5-C6-C7-C8 179°; C9-C10-C11-F12 33°	0.00
2	C5-C6-C7-C8 -7°; C9-C10-C11-F12 33°	0.68
3	C5-C6-C7-C8 -109°; C9-C10-C11-F12 -89°	1.38

## N#C[C@H]1CC[C@H](c2ccc(Cl)cc2)C1=O

conformer	shape	ΔE (kcal/mol)
1	C5-C6-C7-C8 179°	0.00
2	C5-C6-C7-C8 -7°	0.62
3	C5-C6-C7-C8 -110°	1.30

## N#C[C@H]1CC[C@@H](c2ccc(Cl)cc2)C1=O

conformer	shape	ΔE (kcal/mol)
1	C5-C6-C7-C8 -115°	0.00
2	C5-C6-C7-C8 4°	0.89
3	C5-C6-C7-C8 4°	1.06

## N#C[C@H]1CC[C@H](c2cccs2)C1=O

conformer	shape	ΔE (kcal/mol)
1	C5-C6-C7-C8 -145°	0.00
2	C5-C6-C7-C8 -132°	0.01
3	C5-C6-C7-C8 147°	0.68